**Reaction energies, computed (isolated molecules, 298.15 K, from a machine-learned potential, ±0.6 kcal/mol)**

reaction	type	reaction enthalpy (kcal/mol)	Gibbs energy of reaction (kcal/mol)
C=CPCOC(F)(F)F + chlorine, ClCl -> C=CPC(Cl)OC(F)(F)F + hydrogen chloride, Cl	chlorination of a saturated carbon	-26.8	-26.2
C=CPCOC(F)(F)F + hydrogen chloride, Cl -> CC(Cl)PCOC(F)(F)F	addition of hydrogen chloride to the C=C bond	-16.0	-4.8